Geometry (calculated, gas phase, Å, at the energy minimum):

C=CC[C@H]1CC[C@@H]1C=C, C9H14:

Rotational constants (GHz): 2.958, 0.883, 0.728

23
C=CC[C@H]1CC[C@@H]1C=C C9H14
H -4.0968 0.9766 -1.7275
H -0.7567 1.7771 0.5747
C 1.2090 -1.7113 -0.3479
H 1.1259 -2.4824 0.4186
C -0.2987 -0.2641 0.1341
C 1.2440 -0.3048 0.3000
C 2.7108 0.7731 2.0134
H -2.4744 1.4185 -2.4944
H -0.4774 1.4514 -1.1343
H 2.0169 -1.9713 -1.0278
C -3.0306 1.1121 -1.6178
H -3.0084 0.6074 0.4080
C -0.9470 1.0589 -0.2286
H -0.7645 -0.6807 1.0323
C -2.4197 0.9173 -0.4498
H 3.0874 0.8395 3.0237
H 3.0915 1.4847 1.2923
H -0.0767 -0.9154 -1.9340
H 1.6987 0.4137 -0.3867
H -0.9308 -2.1388 -0.9762
H 1.4536 -0.8498 2.4097
C 1.8153 -0.1498 1.6614
C -0.1714 -1.3616 -0.9432

C=CC[C@H]1CC[C@H]1C=O, C8H12O:

Rotational constants (GHz): 2.477, 1.240, 0.971

21
C=CC[C@H]1CC[C@H]1C=O C8H12O
H -0.6053 0.0377 -2.8917
C -0.7196 1.1144 0.0221
O -2.3961 -0.2933 1.0053
H 0.1551 -1.6510 0.2444
H -2.6622 1.1642 -1.0900
H 1.1030 -1.6829 2.4763
H 1.3970 -1.5679 -0.9923
H -1.3569 2.1581 -1.7875
C -0.8728 0.0149 -1.8377
H -0.8240 0.3280 2.0851
C 0.2646 0.2211 -0.8173
H 2.6565 -0.7442 2.8245
C 1.9342 -0.6385 0.8469
C -1.5897 1.2452 -1.2434
H -0.2802 2.0187 0.4430
C 1.8961 -1.0398 2.1164
C -1.3675 0.3330 1.1247
H -1.4254 -0.8988 -1.6228
H 2.7447 0.0064 0.5214
C 0.9164 -0.9989 -0.1903
H 1.0324 0.8738 -1.2372

C=CC[C@H]1CC[C@H]1CCl, C8H13Cl:

Rotational constants (GHz): 1.974, 0.819, 0.637

22
C=CC[C@H]1CC[C@H]1CCl C8H13Cl
H 0.8580 2.0309 -3.5760
C 1.0281 0.6374 -2.0022
C 0.6694 0.1500 0.4185
C -0.5024 -2.0824 1.2296
H 0.8044 -1.3023 -1.1553
C -0.0939 -0.6614 1.5002
H -0.5252 2.0208 0.0243
H -2.0031 0.1591 0.7932
C -0.1765 1.3792 0.8311
H 2.1091 0.7251 -1.9599
H -1.0153 -2.1873 0.2774
H -1.6326 0.7065 2.4364
C 0.3532 1.3645 -2.8913
H 0.4545 -0.6179 2.4417
H -1.1374 -2.4717 2.0211
H 0.3298 1.9879 1.5780
H -0.6749 -0.3440 -1.2031
H 1.7444 0.2311 0.5776
Cl 0.9335 -3.1536 1.1532
C 0.4013 -0.2956 -1.0156
H -0.7256 1.3034 -2.9604
C -1.1989 0.4202 1.4814

C=CC[C@H]1CC[C@@H]1CCl, C8H13Cl:

Rotational constants (GHz): 1.686, 0.881, 0.618

22
C=CC[C@H]1CC[C@@H]1CCl C8H13Cl
H 2.6665 -0.3520 -1.8115
H 2.1835 0.9081 -3.0738
H 0.5618 2.1824 -0.1650
C -0.7029 -0.4988 -0.0517
C 0.0339 0.4167 0.9590
H 0.9544 -1.6749 -0.7270
C -0.8505 -0.1752 2.0756
C 0.1053 -1.1436 -1.1640
H -0.3840 -0.3794 3.0352
H -1.7343 0.4435 2.2342
C -0.0135 1.8982 0.7118
H -1.5613 0.0366 -0.4689
H -0.1590 0.3952 -2.7212
H -0.5176 -1.8881 -1.6682
C -1.1534 -1.3682 1.1426
C 1.8828 0.1576 -2.3573
H -2.1662 -1.7639 1.1292
H -0.4525 -2.1875 1.3050
H 1.0700 0.0888 1.0698
C 0.5993 -0.1382 -2.1561
Cl 0.6769 2.7985 2.0996
H -1.0391 2.2441 0.6024